Calculated electron affinities of radicals (gas phase, 298.15 K, ±2 kJ/mol)

| radical | anion | electron affinity (kJ/mol) |
| --- | --- | --- |
| CC([O])(O)c1ccco1 | CC([O-])(O)c1ccco1 | 261.4 |
| CC([O])(O)c1ccccc1 | CC([O-])(O)c1ccccc1 | 262.7 |